# Computed proton affinities (isolated molecules, 298.15 K, ±0.02 eV)

## CC(C)(C)c1csc(C(F)(F)F)n1

| ion formed | atom | proton affinity (eV) |
| --- | --- | --- |
| CC(C)(C)c1csc(C(F)(F)F)[nH+]1 | N | 9.223 |

## C#Cc1ccc(C(C)C)nn1

| ion formed | atom | proton affinity (eV) |
| --- | --- | --- |
| C#Cc1ccc(C(C)C)[nH+]n1 | N | 9.771 |
| C#Cc1ccc(C(C)C)n[nH+]1 | N | 9.762 |

## C1CC2CNCC2C1

| ion formed | atom | proton affinity (eV) |
| --- | --- | --- |
| C1CC2C[NH2+]CC2C1 | N | 9.915 |